Computed bond lengths and angles (isolated molecules, atoms numbered as in the SMILES, hydrogens last)

**C=C[C@@H](S/C=C\C(=C)C)[N+](=O)[O-]**

bond: length (Å)
C1=C2: 1.330
C2-C3: 1.491
C3-S4: 1.801
S4-C5: 1.758
C5=C6: 1.344
C6-C7: 1.460
C7=C8: 1.343
C7-C9: 1.501
C3-N10: 1.519
N10=O11: 1.223
N10-O12: 1.216
C1-H13: 1.082
C1-H14: 1.080
C2-H15: 1.081
C3-H16: 1.086
C5-H17: 1.082
C6-H18: 1.084
C8-H19: 1.081
C8-H20: 1.080
C9-H21: 1.090
C9-H22: 1.091
C9-H23: 1.088

angle: value (degrees)
C1-C2-C3: 121.9
C2-C3-S4: 109.4
C2-C3-N10: 109.9
S4-C3-N10: 109.4
C3-S4-C5: 99.1
S4-C5-C6: 128.0
C5-C6-C7: 130.3
C6-C7-C8: 118.6
C6-C7-C9: 120.3
C8-C7-C9: 121.1
C3-N10-O11: 116.1
C3-N10-O12: 118.0
O11-N10-O12: 125.9

**C=C[C@@H](S/C=C/C(=C)C)c1ccccc1**

bond: length (Å)
C1=C2: 1.331
C2-C3: 1.500
C3-S4: 1.834
S4-C5: 1.748
C5=C6: 1.343
C6-C7: 1.459
C7=C8: 1.342
C7-C9: 1.500
C3-C10: 1.509
C10:C11: 1.392
C11:C12: 1.393
C12:C13: 1.389
C13:C14: 1.393
C14:C15: 1.388
C15:C10: 1.396
C1-H16: 1.080
C1-H17: 1.082
C2-H18: 1.084
C3-H19: 1.090
C5-H20: 1.083
C6-H21: 1.085
C8-H22: 1.081
C8-H23: 1.081
C9-H24: 1.091
C9-H25: 1.091
C9-H26: 1.087
C11-H27: 1.083
C12-H28: 1.081
C13-H29: 1.081
C14-H30: 1.081
C15-H31: 1.082

angle: value (degrees)
C1-C2-C3: 123.5
C2-C3-S4: 106.1
C2-C3-C10: 112.1
S4-C3-C10: 112.6
C3-S4-C5: 101.0
S4-C5-C6: 122.2
C5-C6-C7: 124.1
C6-C7-C8: 119.7
C6-C7-C9: 118.7
C8-C7-C9: 121.7
C3-C10-C11: 119.7
C3-C10-C15: 121.3
C11-C10-C15: 119.0
C10-C11-C12: 120.7

**C=C[C@@H](S/C=C\C(=C)C)c1ccccc1**

bond: length (Å)
C1=C2: 1.333
C2-C3: 1.495
C3-S4: 1.835
S4-C5: 1.750
C5=C6: 1.346
C6-C7: 1.459
C7=C8: 1.343
C7-C9: 1.501
C3-C10: 1.509
C10:C11: 1.392
C11:C12: 1.391
C12:C13: 1.390
C13:C14: 1.391
C14:C15: 1.389
C15:C10: 1.396
C1-H16: 1.083
C1-H17: 1.080
C2-H18: 1.084
C3-H19: 1.090
C5-H20: 1.083
C6-H21: 1.084
C8-H22: 1.081
C8-H23: 1.081
C9-H24: 1.090
C9-H25: 1.088
C9-H26: 1.090
C11-H27: 1.082
C12-H28: 1.081
C13-H29: 1.081
C14-H30: 1.081
C15-H31: 1.082

angle: value (degrees)
C1-C2-C3: 123.4
C2-C3-S4: 111.3
C2-C3-C10: 112.7
S4-C3-C10: 106.5
C3-S4-C5: 99.7
S4-C5-C6: 128.9
C5-C6-C7: 130.2
C6-C7-C8: 118.8
C6-C7-C9: 120.3
C8-C7-C9: 120.9
C3-C10-C11: 120.0
C3-C10-C15: 120.9
C11-C10-C15: 119.1
C10-C11-C12: 120.6

**C=C[C@@H](S/C=C\C(=O)O)c1ccc(C#N)cc1**

bond: length (Å)
C1=C2: 1.332
C2-C3: 1.495
C3-S4: 1.841
S4-C5: 1.731
C5=C6: 1.344
C6-C7: 1.460
C7=O8: 1.210
C7-O9: 1.349
C3-C10: 1.508
C10:C11: 1.396
C11:C12: 1.386
C12:C13: 1.396
C13-C14: 1.434
C14#N15: 1.158
C13:C16: 1.395
C16:C17: 1.387
C17:C10: 1.393
C1-H18: 1.083
C1-H19: 1.080
C2-H20: 1.084
C3-H21: 1.090
C5-H22: 1.083
C6-H23: 1.079
O9-H24: 0.965
C11-H25: 1.082
C12-H26: 1.080
C16-H27: 1.080
C17-H28: 1.081

angle: value (degrees)
C1-C2-C3: 123.2
C2-C3-S4: 111.6
C2-C3-C10: 112.4
S4-C3-C10: 106.3
C3-S4-C5: 98.7
S4-C5-C6: 125.9
C5-C6-C7: 121.2
C6-C7-O8: 124.8
C6-C7-O9: 112.6
O8-C7-O9: 122.6
C3-C10-C11: 120.9
C3-C10-C17: 119.9
C11-C10-C17: 119.2
C10-C11-C12: 120.5